Vibrations, calculated (isolated molecules, harmonic)

**NC(=O)c1nnn[nH]1, C2H3N5O**

Harmonic vibrations (cm^-1): 91, 178, 196, 327, 394, 510, 581, 642, 680, 691, 743, 802, 1002, 1071, 1076, 1092, 1112, 1246, 1295, 1414, 1480, 1582, 1634, 1777, 3594, 3653, 3738
Zero-point energy: 2.021 eV
Entropy at 298.15 K (vibrations below 60 cm^-1 counted as 60): 340.1 J/(mol K)
Rotational constants (GHz): 5.455, 1.684, 1.287

**N[C@@H](O)/C=C/S, C3H7NOS**

Harmonic vibrations (cm^-1): 101, 160, 174, 276, 315, 328, 365, 433, 512, 610, 800, 808, 831, 903, 968, 978, 1085, 1119, 1190, 1268, 1285, 1308, 1416, 1435, 1659, 1674, 2704, 3070, 3172, 3186, 3506, 3603, 3804
Zero-point energy: 2.792 eV
Entropy at 298.15 K (vibrations below 60 cm^-1 counted as 60): 353.6 J/(mol K)
Rotational constants (GHz): 7.807, 1.212, 1.090

**OB(O)[C@@H]1C[C@@]2(OC(F)(F)F)SCO[C@H](Cl)[C@@H]2N1C(F)(F)F, C8H9BClF6NO4S**

Harmonic vibrations (cm^-1): 28, 57, 59, 64, 69, 85, 89, 104, 135, 151, 181, 184, 206, 230, 255, 280, 294, 334, 344, 363, 384, 434, 439, 455, 462, 485, 510, 521, 547, 556, 574, 614, 624, 640, 651, 665, 682, 697, 712, 730, 774, 796, 809, 892, 910, 954, 959, 988, 998, 1006, 1027, 1043, 1049, 1068, 1121, 1128, 1147, 1157, 1171, 1206, 1219, 1242, 1249, 1278, 1285, 1291, 1304, 1312, 1329, 1344, 1351, 1365, 1405, 1411, 1421, 1464, 1484, 1507, 3019, 3070, 3082, 3087, 3165, 3168, 3169, 3793, 3853
Zero-point energy: 5.503 eV
Entropy at 298.15 K (vibrations below 60 cm^-1 counted as 60): 612.2 J/(mol K)
Rotational constants (GHz): 0.328, 0.248, 0.193

**OB(O)[C@@H]1C[C@@]2(OC(F)(F)F)SCO[C@H](Cl)[C@H]2N1C(F)(F)F, C8H9BClF6NO4S**

Harmonic vibrations (cm^-1): 21, 47, 51, 53, 60, 78, 85, 122, 129, 137, 166, 179, 209, 213, 242, 249, 282, 299, 328, 346, 393, 409, 434, 445, 450, 464, 475, 505, 526, 537, 559, 605, 624, 628, 635, 679, 690, 700, 714, 736, 766, 788, 811, 868, 878, 910, 949, 958, 978, 1005, 1027, 1039, 1055, 1099, 1124, 1144, 1150, 1172, 1183, 1211, 1224, 1255, 1261, 1282, 1288, 1290, 1308, 1315, 1347, 1354, 1361, 1370, 1398, 1403, 1429, 1449, 1485, 1500, 3031, 3059, 3068, 3070, 3137, 3158, 3175, 3869, 3878
Zero-point energy: 5.479 eV
Entropy at 298.15 K (vibrations below 60 cm^-1 counted as 60): 622.8 J/(mol K)
Rotational constants (GHz): 0.346, 0.205, 0.162

**N[C@@]1([N+](=O)[O-])c2nncnc2C[C@@H]1NCc1ccccc1, C13H14N6O2**

Harmonic vibrations (cm^-1): 24, 39, 43, 62, 74, 90, 115, 134, 188, 214, 222, 257, 284, 331, 345, 367, 394, 400, 408, 410, 426, 497, 503, 532, 550, 608, 613, 628, 652, 683, 712, 742, 764, 770, 789, 814, 843, 858, 862, 869, 893, 923, 931, 959, 975, 990, 1007, 1009, 1018, 1033, 1048, 1062, 1082, 1117, 1151, 1172, 1176, 1178, 1192, 1199, 1235, 1237, 1270, 1291, 1315, 1328, 1337, 1352, 1360, 1370, 1380, 1400, 1429, 1460, 1462, 1485, 1489, 1513, 1532, 1601, 1609, 1617, 1634, 1653, 1658, 3047, 3064, 3070, 3098, 3127, 3161, 3166, 3188, 3197, 3209, 3211, 3516, 3522, 3605
Zero-point energy: 7.466 eV
Entropy at 298.15 K (vibrations below 60 cm^-1 counted as 60): 562.9 J/(mol K)
Rotational constants (GHz): 0.524, 0.225, 0.183

**OCON[C@@H]1C[C@@H]1S[C@@H]([C@@H](O)Cl)[C@]12CCSCC[C@@H]1CCCO2, C15H26ClNO4S2**

Harmonic vibrations (cm^-1): 29, 47, 64, 70, 77, 90, 105, 115, 127, 128, 157, 159, 180, 185, 194, 204, 222, 235, 255, 263, 292, 313, 332, 342, 350, 386, 409, 431, 439, 448, 473, 483, 498, 519, 535, 548, 577, 596, 614, 624, 656, 660, 694, 712, 744, 791, 810, 812, 829, 839, 856, 880, 895, 906, 941, 960, 985, 998, 1004, 1009, 1024, 1033, 1044, 1059, 1068, 1070, 1076, 1090, 1098, 1108, 1115, 1124, 1128, 1132, 1134, 1157, 1163, 1182, 1190, 1211, 1225, 1233, 1254, 1265, 1270, 1280, 1286, 1295, 1306, 1309, 1313, 1321, 1326, 1334, 1354, 1367, 1371, 1378, 1388, 1401, 1404, 1414, 1416, 1447, 1460, 1468, 1472, 1492, 1497, 1499, 1501, 1509, 1512, 1519, 1529, 3000, 3032, 3034, 3041, 3053, 3057, 3059, 3072, 3074, 3075, 3081, 3083, 3090, 3109, 3118, 3130, 3138, 3144, 3151, 3163, 3186, 3195, 3238, 3414, 3676, 3764
Zero-point energy: 11.276 eV
Entropy at 298.15 K (vibrations below 60 cm^-1 counted as 60): 667.4 J/(mol K)
Rotational constants (GHz): 0.321, 0.162, 0.159